Computed bonds broken and formed (isolated molecules, 298.15 K, bond dissociation enthalpies in kJ/mol, ±3 kJ/mol)

CC(=O)OCNS(=O)(=O)c1cccc(C(C)C)c1 + ClCl -> CC(=O)OCNS(=O)(=O)c1cc(C(C)C)ccc1Cl + Cl: ΔH -103.0 kJ/mol
  broken: C-H in CC(=O)OCNS(=O)(=O)c1cccc(C(C)C)c1 483.1, Cl-Cl in ClCl 242.0
  formed: C-Cl in CC(=O)OCNS(=O)(=O)c1cc(C(C)C)ccc1Cl 397.0, H-Cl in Cl 431.1

CC(=O)OCNS(=O)(=O)c1cccc(Cl)c1 + Br -> CC(=O)OBr + CNS(=O)(=O)c1cccc(Cl)c1: ΔH 161.6 kJ/mol
  broken: O-C in CC(=O)OCNS(=O)(=O)c1cccc(Cl)c1 376.1, Br-H in Br 364.7
  formed: O-Br in CC(=O)OBr 177.8, C-H in CNS(=O)(=O)c1cccc(Cl)c1 401.4

CC(=O)OCNS(=O)(=O)c1cccc(S)c1 + S -> O=S(=O)(NCS)c1cccc(S)c1 + CC(=O)O: ΔH 10.3 kJ/mol
  broken: C-O in CC(=O)OCNS(=O)(=O)c1cccc(S)c1 377.1, S-H in S 380.5
  formed: C-S in O=S(=O)(NCS)c1cccc(S)c1 290.0, O-H in CC(=O)O 457.3

CC(=O)Oc1cccc(S(=O)(=O)NCBr)c1 + N -> CC(=O)Oc1cccc(S(N)(=O)=O)c1 + NCBr: ΔH 3.0 kJ/mol
  broken: S-N in CC(=O)Oc1cccc(S(=O)(=O)NCBr)c1 311.3, N-H in N 448.6
  formed: S-N in CC(=O)Oc1cccc(S(N)(=O)=O)c1 320.9, N-H in NCBr 436.0